Conformers of C=C(/C=C/C(C)=O)C(C)(C)C (computed, gas phase, atoms numbered as in the SMILES, hydrogens last, ±0.1 kcal/mol)

conformer,shape,energy above the lowest (kcal/mol)
1,C1-C2-C3-C4 37°; C3-C4-C5-C6 -1°; C1-C2-C8-C9 -126°,0.00
2,C1-C2-C3-C4 38°; C3-C4-C5-C6 -180°; C1-C2-C8-C9 113°,0.22
3,C1-C2-C3-C4 -178°; C3-C4-C5-C6 -177°; C1-C2-C8-C9 -1°,0.83